## Computed tautomers (isolated molecules, 298.15 K, ±3 kJ/mol)

| tautomer A | tautomer B | ΔH (A to B) (kJ/mol) | ΔG (A to B) (kJ/mol) |
| --- | --- | --- | --- |
| CC(O)=CC(=O)Nc1cccc(C(N)=O)c1 | CC(=O)CC(=O)Nc1cccc(C(N)=O)c1 | 1.8 | -2.6 |
| CC(O)=CC(=O)Nc1cccc(C(=N)O)c1 | CC(=O)CC(=O)Nc1cccc(C(N)=O)c1 | -49.9 | -55.4 |
| C=C(O)CC(O)=Nc1cccc(C(N)=O)c1 | CC(=O)CC(=O)Nc1cccc(C(N)=O)c1 | -97.1 | -103.3 |
| CC(=O)C=C(O)Nc1cccc(C(=N)O)c1 | CC(=O)CC(=O)Nc1cccc(C(N)=O)c1 | -75.3 | -79.2 |
| CC(C)(C)C(C#N)N=C(O)c1ccccc1 | CC(C)(C)C(C#N)NC(=O)c1ccccc1 | -53.2 | -54.5 |